Computed enthalpies of homolysis (gas phase, 298.15 K, some bonds left out, ±1.8 kJ/mol)

CP(C)C(C)(N)O

bond: radicals formed, enthalpy of homolysis (kJ/mol)
C-P: [CH3] (methyl radical) + C[P]C(C)(N)O, 315.4
C-P: C[P]C + C[C](N)O, 275.3
C-C: CP(C)[C](N)O + [CH3] (methyl radical), 345.0
C-N: C[C](O)P(C)C + [NH2] (amino radical), 348.9
C-O: C[C](N)P(C)C + [OH] (hydroxyl radical), 375.2
C-H: [CH2]P(C)C(C)(N)O + [H] (hydrogen atom), 406.4
C-H: [CH2]C(N)(O)P(C)C + [H] (hydrogen atom), 420.4
N-H: CP(C)C(C)([NH])O + [H] (hydrogen atom), 414.4

CS(=O)C(C)(N)O

C-S: [CH3] (methyl radical) + CC(N)(O)[S]=O, 236.2
C-S: C[S]=O + C[C](N)O, 223.6
C-C: CS(=O)[C](N)O + [CH3] (methyl radical), 360.3
C-N: C[C](O)S(C)=O + [NH2] (amino radical), 362.1
C-O: C[C](N)S(C)=O + [OH] (hydroxyl radical), 392.9
C-H: [CH2]S(=O)C(C)(N)O + [H] (hydrogen atom), 422.7
C-H: [CH2]C(N)(O)S(C)=O + [H] (hydrogen atom), 422.6

CS(=O)CC(N)O

C-S: [CH3] (methyl radical) + NC(O)C[S]=O, 232.7
C-S: C[S]=O + [CH2]C(N)O, 240.7
C-C: [CH2]S(C)=O + N[CH]O, 374.2
C-N: CS(=O)C[CH]O + [NH2] (amino radical), 356.6
C-O: CS(=O)C[CH]N + [OH] (hydroxyl radical), 384.2
C-H: [CH2]S(=O)CC(N)O + [H] (hydrogen atom), 423.0
C-H: CS(=O)[CH]C(N)O + [H] (hydrogen atom), 417.4
C-H: CS(=O)C[C](N)O + [H] (hydrogen atom), 382.9
N-H: CS(=O)CC([NH])O + [H] (hydrogen atom), 428.1
O-H: CS(=O)CC(N)[O] + [H] (hydrogen atom), 461.5

CSC(C)(N)O

C-S: [CH3] (methyl radical) + CC(N)(O)[S], 312.8
C-S: C[S] + C[C](N)O, 288.5
C-C: CS[C](N)O + [CH3] (methyl radical), 352.1
C-N: CS[C](C)O + [NH2] (amino radical), 354.6
C-O: CS[C](C)N + [OH] (hydroxyl radical), 382.5
C-H: [CH2]SC(C)(N)O + [H] (hydrogen atom), 393.3
C-H: [CH2]C(N)(O)SC + [H] (hydrogen atom), 426.5
N-H: CSC(C)([NH])O + [H] (hydrogen atom), 416.0

CSC(N)(O)CCN

C-S: [CH3] (methyl radical) + NCCC(N)(O)[S], 300.0
C-S: C[S] + NCC[C](N)O, 277.6
C-N: CS[C](O)CCN + [NH2] (amino radical), 345.2
C-O: CS[C](N)CCN + [OH] (hydroxyl radical), 382.7
C-C: CS[C](N)O + [CH2]CN, 356.3
C-C: [CH2]C(N)(O)SC + [CH2]N, 350.2
C-N: [CH2]CC(N)(O)SC + [NH2] (amino radical), 363.0
C-H: [CH2]SC(N)(O)CCN + [H] (hydrogen atom), 393.0
N-H: CSC([NH])(O)CCN + [H] (hydrogen atom), 412.8
C-H: CSC(N)(O)[CH]CN + [H] (hydrogen atom), 405.5
C-H: CSC(N)(O)C[CH]N + [H] (hydrogen atom), 380.9
N-H: CSC(N)(O)CC[NH] + [H] (hydrogen atom), 410.1

CSC(N)(O)CO

C-S: [CH3] (methyl radical) + NC(O)([S])CO, 312.8
C-S: C[S] + N[C](O)CO, 297.1
C-N: CS[C](O)CO + [NH2] (amino radical), 362.6
C-O: CS[C](N)CO + [OH] (hydroxyl radical), 391.7
C-C: CS[C](N)O + [CH2]O, 350.4
C-O: [CH2]C(N)(O)SC + [OH] (hydroxyl radical), 407.3
C-H: [CH2]SC(N)(O)CO + [H] (hydrogen atom), 398.3
N-H: CSC([NH])(O)CO + [H] (hydrogen atom), 423.0
C-H: CSC(N)(O)[CH]O + [H] (hydrogen atom), 398.9
O-H: CSC(N)(O)C[O] + [H] (hydrogen atom), 448.7